# Interaction energies, calculated (isolated molecules, molecules kept rigid in the shapes that they have in contact, zero with the same shapes far apart, ±0.004 eV)

## CN(C)CC#N and OC=O, C···O

distance (Å)  interaction energy (eV)
2.74          -0.132
2.94          -0.218
3.14          -0.238
3.34          -0.227
3.54          -0.203
3.84          -0.164
4.14          -0.128
4.64          -0.085
5.14          -0.057
6.14          -0.028
7.14          -0.015
9.14          -0.006

## C#C and CP, C···P

distance (Å)  interaction energy (eV)
3.34          -0.043
3.54          -0.080
3.74          -0.089
3.94          -0.084
4.14          -0.074
4.44          -0.057
4.74          -0.043
5.24          -0.027
5.74          -0.017
6.74          -0.007
7.74          -0.004
9.74          -0.001

## CCC(F)F and CS, C···S

distance (Å)  interaction energy (eV)
3.48          -0.068
3.68          -0.128
3.88          -0.141
4.08          -0.134
4.28          -0.118
4.58          -0.092
4.88          -0.070
5.38          -0.044
5.88          -0.028
6.88          -0.013
7.88          -0.007
9.88          -0.002